**Geometry, calculated (gas phase, Å, at the energy minimum)**

CCCNC(=O)NCC(N)=O, C6H13N3O2:

24
CCCNC(=O)NCC(N)=O C6H13N3O2
H -0.043 -2.516 1.842
O -3.385 2.817 -1.309
C 0.476 -1.881 1.124
N -0.132 -0.563 1.157
C 2.773 -1.060 0.409
H 2.641 -1.462 -0.594
H 2.128 -1.460 2.428
C -1.076 2.288 -0.921
H 2.454 -0.018 0.387
H -1.841 0.182 -2.101
H 3.834 -1.079 0.652
H 2.321 -2.895 1.446
N -2.607 0.839 -2.108
H -1.176 1.669 1.085
O -0.147 -0.309 -1.109
H -3.524 0.559 -2.404
C -0.323 0.155 0.013
H -0.334 2.118 -1.699
C 1.970 -1.861 1.423
H -0.053 -0.044 2.014
H 0.294 -2.278 0.127
N -0.728 1.452 0.212
H -1.044 3.327 -0.610
C -2.478 2.019 -1.462

Rotational constants (GHz): 2.939, 0.472, 0.466

CC(C)CNc1cccc(C(N)=O)c1, C11H16N2O:

30
CC(C)CNc1cccc(C(N)=O)c1 C11H16N2O
N 1.524 4.168 -1.212
H -2.526 -0.782 3.198
H -0.842 -0.342 3.477
C 0.994 3.148 -0.475
H -2.051 -3.205 1.327
C -2.167 -2.215 0.878
H 1.032 2.523 -3.185
C 0.986 1.664 -2.531
H 0.388 -2.539 -0.546
C 0.938 1.812 -1.148
O 0.574 3.322 0.655
H -1.333 -2.037 3.526
H -1.360 -0.244 1.055
C 0.811 0.703 -0.317
N 0.685 -1.714 -0.055
H 1.682 5.028 -0.718
H 0.936 0.248 -4.144
C 0.915 0.382 -3.071
H 0.393 -2.625 1.765
C 0.802 -0.726 -2.250
H 0.899 -0.954 1.862
H 0.757 0.877 0.747
C 0.241 -1.637 1.323
H -3.203 -1.908 1.016
C 0.749 -0.585 -0.854
H 0.754 -1.718 -2.683
C -1.216 -1.219 1.527
H 2.121 3.962 -1.991
C -1.495 -1.084 3.018
H -1.989 -2.302 -0.194

Rotational constants (GHz): 1.026, 0.418, 0.323

COc1ccc(CC(N)=S)cc1, C9H11NOS:

23
COc1ccc(CC(N)=S)cc1 C9H11NOS
C -0.416 1.283 -0.667
N -2.219 -1.467 -1.595
H -0.508 2.643 0.998
H -1.785 -1.319 -0.700
C 0.061 0.058 -1.151
H -0.199 0.426 -3.256
C -0.146 1.697 0.623
H 2.601 0.420 3.205
C -1.657 -1.003 -2.716
H 1.690 -0.974 1.648
H -3.130 -1.886 -1.650
C 1.598 0.586 3.601
H 1.117 -0.376 3.787
O 0.826 1.381 2.721
H 1.198 -1.682 -0.644
C 1.096 -0.333 1.015
C 0.813 -0.733 -0.293
H 1.663 1.144 4.528
H -1.006 1.917 -1.317
C 0.613 0.888 1.474
C -0.273 -0.394 -2.545
H 0.437 -1.155 -2.873
S -2.372 -1.123 -4.194

Rotational constants (GHz): 2.867, 0.323, 0.316